Bond dissociation enthalpies, calculated (isolated molecules, 298.15 K, ±1.8 kJ/mol):

**C1CNCOC1**

bond: radicals formed, bond dissociation enthalpy (kJ/mol)
C-H: [CH]1CNCOC1 + [H] (hydrogen atom), 422.3
N-H: C1C[N]COC1 + [H] (hydrogen atom), 413.0
C-H: [CH]1CCNCO1 + [H] (hydrogen atom), 400.9
C-H: [CH]1CCOCN1 + [H] (hydrogen atom), 397.9
C-H: [CH]1NCCCO1 + [H] (hydrogen atom), 396.2

**C1CNCSC1**

C-H: [CH]1CNCSC1 + [H] (hydrogen atom), 412.9
N-H: C1C[N]CSC1 + [H] (hydrogen atom), 399.9
C-H: [CH]1CCSCN1 + [H] (hydrogen atom), 395.4
C-H: [CH]1CCNCS1 + [H] (hydrogen atom), 390.5
C-H: [CH]1NCCCS1 + [H] (hydrogen atom), 378.5